# Binding of pairs of molecules, calculated (isolated molecules, best geometry found, against the relaxed molecules far apart, machine-learned potential, ±0.4 kJ/mol)

{"pair": "CC(C)/C=C/N with CN (methylamine)", "interaction_energy_kj_per_mol": -23, "closest_contact": "H···N 2.14 Å"}